Relaxed molecules, calculated positions (Å). Atoms in the order of the SMILES, hydrogens last

# FC(F)[C@@H]1O[C@@H]1Cl

Angles: F1–C2–F3 107°, F1–C2–C4 109°, F3–C2–C4 108°, C2–C4–O5 115°, C2–C4–C6 121°, O5–C4–C6 58°, C4–O5–C6 62°, C4–C6–O5 60°, C4–C6–Cl7 122°, O5–C6–Cl7 117°

atom x y z
F1 -1.808 0.494 1.338
C2 -0.495 0.305 1.066
F3 0.183 1.356 1.589
C4 -0.299 0.305 -0.418
O5 -0.568 -0.943 -1.073
C6 0.753 -0.487 -1.043
Cl7 1.895 -1.409 -0.092
H8 -0.166 -0.612 1.546
H9 -0.676 1.187 -0.922
H10 1.181 -0.197 -1.991

# C#CC/C=C\OCC(=C)CC(C)=O

Double bonds: C4=C5, C8=C9, C11=O13
Triple bond: C1#C2

Angles: C1–C2–C3 179°, C2–C3–C4 112°, C3–C4–C5 124°, C4–C5–O6 122°, C5–O6–C7 114°, O6–C7–C8 112°, C7–C8–C9 121°, C7–C8–C10 116°, C9–C8–C10 122°, C8–C10–C11 114°, C10–C11–C12 116°, C10–C11–O13 122°, C12–C11–O13 122°

C4=C5 Z: C3 and O6 on the same side

atom x y z
C1 -3.914 -1.011 -3.956
C2 -3.142 -0.537 -3.161
C3 -2.225 0.037 -2.174
C4 -2.375 -0.603 -0.823
C5 -1.347 -1.042 -0.099
O6 -0.061 -0.939 -0.536
C7 0.910 -1.473 0.366
C8 1.016 -0.660 1.625
C9 0.982 -1.239 2.824
C10 1.160 0.821 1.452
C11 2.455 1.245 0.778
C12 2.577 2.715 0.473
O13 3.331 0.456 0.508
H14 -4.587 -1.428 -4.661
H15 -1.198 -0.078 -2.519
H16 -2.421 1.110 -2.106
H17 -3.369 -0.726 -0.417
H18 -1.482 -1.499 0.875
H19 1.849 -1.443 -0.179
H20 0.667 -2.512 0.603
H21 1.093 -0.663 3.733
H22 0.857 -2.309 2.925
H23 1.110 1.326 2.419
H24 0.334 1.216 0.854
H25 3.560 2.930 0.065
H26 2.410 3.303 1.376
H27 1.808 3.003 -0.246

# CCCCP(=O)(OC)OC

Double bond: P5=O6

Angles: C1–C2–C3 112°, C2–C3–C4 112°, C3–C4–P5 113°, C4–P5–O6 116°, C4–P5–O7 106°, C4–P5–O9 102°, O6–P5–O7 113°, O6–P5–O9 116°, O7–P5–O9 102°, P5–O7–C8 119°, P5–O9–C10 118°

atom x y z
C1 -2.701 1.919 2.193
C2 -1.553 2.009 1.199
C3 -1.018 0.637 0.812
C4 0.131 0.729 -0.189
P5 0.710 -0.871 -0.731
O6 -0.310 -1.761 -1.288
O7 1.920 -0.594 -1.728
C8 1.657 -0.570 -3.135
O9 1.465 -1.388 0.556
C10 1.957 -2.734 0.558
H11 -3.535 1.357 1.772
H12 -2.385 1.413 3.106
H13 -3.069 2.907 2.469
H14 -1.883 2.532 0.298
H15 -0.741 2.605 1.624
H16 -1.822 0.035 0.383
H17 -0.676 0.113 1.707
H18 0.978 1.276 0.227
H19 -0.192 1.260 -1.088
H20 1.144 0.351 -3.409
H21 2.622 -0.606 -3.630
H22 1.050 -1.425 -3.419
H23 2.312 -2.931 1.563
H24 1.159 -3.426 0.298
H25 2.778 -2.831 -0.150